# Bond strengths of OCc1cocc1-c1ccccc1 (computed, isolated molecules, 298.15 K, ±2 kJ/mol)

bond,radicals formed,bond dissociation enthalpy (kJ/mol)
C-C,OCc1[c]coc1 + phenyl radical ([c]1ccccc1),527
C-H,OCc1co[c]c1-c1ccccc1 + hydrogen atom ([H]),501
C-H,OCc1[c]occ1-c1ccccc1 + hydrogen atom ([H]),500
C-H,OCc1cocc1-c1cc[c]cc1 + hydrogen atom ([H]),472
C-H,OCc1cocc1-c1c[c]ccc1 + hydrogen atom ([H]),471
C-H,OCc1cocc1-c1[c]cccc1 + hydrogen atom ([H]),470
C-C,[CH2]O + [c]1cocc1-c1ccccc1,447
O-H,[O]Cc1cocc1-c1ccccc1 + hydrogen atom ([H]),445
C-H,O[CH]c1cocc1-c1ccccc1 + hydrogen atom ([H]),361
C-O,hydroxyl radical ([OH]) + [CH2]c1cocc1-c1ccccc1,348